Electron affinities of radicals, calculated (isolated molecules, 298.15 K, ±1.9 kJ/mol)

| radical | anion | electron affinity (kJ/mol) |
| --- | --- | --- |
| N#C[CH]C1CCCO1 | N#C[CH-]C1CCCO1 | 173.8 |